Calculated dissociation curves of O[C@@H]1CCCO1 and c1ccncc1, C···C (isolated molecules, molecules kept rigid in the shapes that they have in contact, zero with the same shapes far apart, machine-learned potential, ±0.4 kJ/mol)

{"distance_angstrom": 3.22, "energy_kj_per_mol": -8}
{"distance_angstrom": 3.42, "energy_kj_per_mol": -14}
{"distance_angstrom": 3.62, "energy_kj_per_mol": -15}
{"distance_angstrom": 3.82, "energy_kj_per_mol": -14}
{"distance_angstrom": 4.02, "energy_kj_per_mol": -13}
{"distance_angstrom": 4.32, "energy_kj_per_mol": -10}
{"distance_angstrom": 4.62, "energy_kj_per_mol": -7}
{"distance_angstrom": 5.12, "energy_kj_per_mol": -4}
{"distance_angstrom": 5.62, "energy_kj_per_mol": -3}
{"distance_angstrom": 6.62, "energy_kj_per_mol": -1}
{"distance_angstrom": 7.62, "energy_kj_per_mol": 0}
{"distance_angstrom": 9.62, "energy_kj_per_mol": 0}